Conformers (calculated, isolated molecules, atoms numbered as in the SMILES, hydrogens last, ±0.004 eV):

CCO[C@]12OCN[C@H]1CO[C@@H]2NCc1cc(S(N)(=O)=O)ccn1

conformer,shape,relative energy (eV)
1,C1-C2-O3-C4 -175°; C2-O3-C4-O5 60°; O10-C11-N12-C13 78°; C11-N12-C13-C14 72°; N12-C13-C14-C15 86°,0.000
2,C1-C2-O3-C4 -166°; C2-O3-C4-O5 -52°; O10-C11-N12-C13 88°; C11-N12-C13-C14 169°; N12-C13-C14-C15 -74°; hydrogen bond N12-H···O3 2.15 Å,0.007
3,C1-C2-O3-C4 -177°; C2-O3-C4-O5 -55°; O10-C11-N12-C13 78°; C11-N12-C13-C14 175°; N12-C13-C14-C15 -81°,0.028
4,C1-C2-O3-C4 94°; C2-O3-C4-O5 53°; O10-C11-N12-C13 74°; C11-N12-C13-C14 174°; N12-C13-C14-C15 134°,0.030
5,C1-C2-O3-C4 111°; C2-O3-C4-O5 -56°; O10-C11-N12-C13 -53°; C11-N12-C13-C14 170°; N12-C13-C14-C15 138°,0.053

CCO[C@]12OCN[C@@H]1CO[C@@H]2NCc1cc(S(N)(=O)=O)ccn1

conformer,shape,relative energy (eV)
1,C1-C2-O3-C4 -159°; C2-O3-C4-O5 -43°; O10-C11-N12-C13 61°; C11-N12-C13-C14 -172°; N12-C13-C14-C15 -140°,0.000
2,C1-C2-O3-C4 -166°; C2-O3-C4-O5 -40°; O10-C11-N12-C13 56°; C11-N12-C13-C14 66°; N12-C13-C14-C15 -91°,0.075
3,C1-C2-O3-C4 -179°; C2-O3-C4-O5 -43°; O10-C11-N12-C13 -40°; C11-N12-C13-C14 147°; N12-C13-C14-C15 163°; hydrogen bond N12-H···N23 2.11 Å,0.103
4,C1-C2-O3-C4 -165°; C2-O3-C4-O5 -40°; O10-C11-N12-C13 163°; C11-N12-C13-C14 -80°; N12-C13-C14-C15 -18°,0.128
5,C1-C2-O3-C4 159°; C2-O3-C4-O5 -57°; O10-C11-N12-C13 60°; C11-N12-C13-C14 60°; N12-C13-C14-C15 -116°,0.186

Cc1cc(Cl)c([C@](N)(O)c2nccnn2)c(B(O)O)c1

conformer,shape,relative energy (eV)
1,C4-C6-C7-N8 -75°; C6-C7-N8-H25 168°; C6-C7-O9-H27 152°; C6-C7-C10-N11 38°; C6-C16-B17-O18 -79°,0.000
2,C4-C6-C7-N8 -86°; C6-C7-N8-H25 94°; C6-C7-O9-H27 -70°; C6-C7-C10-N11 -120°; C6-C16-B17-O18 -78°,0.155

COCC(O)(O)CN

conformer,shape,relative energy (eV)
1,C1-O2-C3-C4 -90°; O2-C3-C4-O5 -48°; C3-C4-O5-H14 45°; C3-C4-O6-H15 163°; C3-C4-C7-N8 -173°; hydrogen bond O5-H···O2 2.20 Å; hydrogen bond O6-H···N8 2.13 Å,0.000
2,C1-O2-C3-C4 179°; O2-C3-C4-O5 -73°; C3-C4-O5-H14 -163°; C3-C4-O6-H15 -51°; C3-C4-C7-N8 172°; hydrogen bond O5-H···N8 2.14 Å,0.023
3,C1-O2-C3-C4 -176°; O2-C3-C4-O5 65°; C3-C4-O5-H14 74°; C3-C4-O6-H15 157°; C3-C4-C7-N8 -167°; hydrogen bond O6-H···N8 2.07 Å,0.049
4,C1-O2-C3-C4 -176°; O2-C3-C4-O5 74°; C3-C4-O5-H14 -101°; C3-C4-O6-H15 -152°; C3-C4-C7-N8 84°; hydrogen bond O5-H···N8 1.99 Å; hydrogen bond N8-H···O2 2.26 Å,0.077

COC(=O)CC(=S)OCOc1ccccc1

conformer,shape,relative energy (eV)
1,C1-O2-C3-O4 0°; O2-C3-C5-C6 -176°; C3-C5-C6-S7 102°; C5-C6-O8-C9 173°; C6-O8-C9-O10 179°,0.000
2,C1-O2-C3-O4 -2°; O2-C3-C5-C6 -45°; C3-C5-C6-S7 122°; C5-C6-O8-C9 166°; C6-O8-C9-O10 -76°,0.012
3,C1-O2-C3-O4 0°; O2-C3-C5-C6 -175°; C3-C5-C6-S7 -104°; C5-C6-O8-C9 -176°; C6-O8-C9-O10 -180°,0.075
4,C1-O2-C3-O4 0°; O2-C3-C5-C6 -180°; C3-C5-C6-S7 -106°; C5-C6-O8-C9 -177°; C6-O8-C9-O10 -81°,0.085
5,C1-O2-C3-O4 0°; O2-C3-C5-C6 48°; C3-C5-C6-S7 -127°; C5-C6-O8-C9 178°; C6-O8-C9-O10 -78°,0.097

COC(=O)[C@H]1[C@H]([C@H](Br)C2CCC2)CSC[C@@H]1F

conformer,shape,relative energy (eV)
1,C1-O2-C3-O4 -2°; O2-C3-C5-C6 126°; C5-C6-C7-Br8 -64°; C6-C7-C9-C10 -61°; C3 on C5 equatorial; C7 on C6 equatorial; F17 on C16 equatorial,0.000
2,C1-O2-C3-O4 2°; O2-C3-C5-C6 -63°; C5-C6-C7-Br8 -67°; C6-C7-C9-C10 -63°; C3 on C5 equatorial; C7 on C6 equatorial; F17 on C16 equatorial,0.057
3,C1-O2-C3-O4 2°; O2-C3-C5-C6 -63°; C5-C6-C7-Br8 -66°; C6-C7-C9-C10 -174°; C3 on C5 equatorial; C7 on C6 equatorial; F17 on C16 equatorial,0.123
4,C1-O2-C3-O4 -3°; O2-C3-C5-C6 -71°; C5-C6-C7-Br8 85°; C6-C7-C9-C10 -69°; C3 on C5 equatorial; C7 on C6 equatorial; F17 on C16 equatorial,0.133